**Isomers (computed, isolated molecules, 298.15 K)**

C9H8FNO (±0.9 kJ/mol)

{"isomer": "O=C(CF)/N=C/c1ccccc1", "relative_enthalpy_kj_per_mol": 0}
{"isomer": "O=C(CF)/N=C\\c1ccccc1", "relative_enthalpy_kj_per_mol": 12}

C3H7N3 (±1.2 kJ/mol)

{"isomer": "N#CCC(N)N", "relative_enthalpy_kj_per_mol": 0}
{"isomer": "CC(N)(N)C#N", "relative_enthalpy_kj_per_mol": 4}
{"isomer": "N#C[C@H](N)CN", "relative_enthalpy_kj_per_mol": 20}
{"isomer": "N#CCNCN", "relative_enthalpy_kj_per_mol": 45}
{"isomer": "N=C=NCCN", "relative_enthalpy_kj_per_mol": 65}
{"isomer": "NC1=NNCC1", "relative_enthalpy_kj_per_mol": 70}
{"isomer": "N/C=C\\C=N\\N", "relative_enthalpy_kj_per_mol": 115}
{"isomer": "CC(C)N=[N+]=[N-]", "relative_enthalpy_kj_per_mol": 137}
{"isomer": "CCCN=[N+]=[N-]", "relative_enthalpy_kj_per_mol": 152}
{"isomer": "CC(CN)=[N+]=[N-]", "relative_enthalpy_kj_per_mol": 160}
{"isomer": "CN(C)C=[N+]=[N-]", "relative_enthalpy_kj_per_mol": 221}

C13H19NSi (±1 kJ/mol)

{"isomer": "C=C[C@H]([SiH3])C[C@@H](C=C)c1ccc(N)cc1", "relative_enthalpy_kj_per_mol": 0}
{"isomer": "C=C[C@H]([SiH3])C[C@H](C=C)c1ccc(N)cc1", "relative_enthalpy_kj_per_mol": 3}

C12H13NO (±3 kJ/mol)

{"isomer": "C=C(/C=C/c1ccc(N)cc1)C(C)=O", "relative_enthalpy_kj_per_mol": 0}
{"isomer": "CN(C)c1ccc(-c2ccco2)cc1", "relative_enthalpy_kj_per_mol": 17}
{"isomer": "Nc1ccc(C=C=CC[C@H]2CO2)cc1", "relative_enthalpy_kj_per_mol": 181}

C13H16O3 (±1.1 kJ/mol)

{"isomer": "C=C[C@H](OC/C=C/CO)Oc1ccccc1", "relative_enthalpy_kj_per_mol": 0}
{"isomer": "C=C[C@H](OC/C=C\\CO)Oc1ccccc1", "relative_enthalpy_kj_per_mol": 16}

C6H8N2O2 (±0.8 kJ/mol)

{"isomer": "N#CCC/C(O)=C/C(N)=O", "relative_enthalpy_kj_per_mol": 0}
{"isomer": "N#CCC/C(O)=C\\C(N)=O", "relative_enthalpy_kj_per_mol": 39}

C5H10O4 (±1.7 kJ/mol)

{"isomer": "O=C(O)CC(CO)CO", "relative_enthalpy_kj_per_mol": 0}
{"isomer": "O=C(O)[C@H](CO)CCO", "relative_enthalpy_kj_per_mol": 6}
{"isomer": "CO[C@H](CO)CC(=O)O", "relative_enthalpy_kj_per_mol": 41}
{"isomer": "COC[C@H](CO)C(=O)O", "relative_enthalpy_kj_per_mol": 49}
{"isomer": "COCCOC(=O)OC", "relative_enthalpy_kj_per_mol": 83}
{"isomer": "COC[C@H](OC)C(=O)O", "relative_enthalpy_kj_per_mol": 100}
{"isomer": "O=C(CCCCO)OO", "relative_enthalpy_kj_per_mol": 251}
{"isomer": "COOCCC(=O)OC", "relative_enthalpy_kj_per_mol": 312}

C7H12O2S (±0.8 kJ/mol)

{"isomer": "CS/C=C/C(=O)CCCO", "relative_enthalpy_kj_per_mol": 0}
{"isomer": "CS/C=C\\C(=O)CCCO", "relative_enthalpy_kj_per_mol": 9}